Computed positions (bohr) and forces (hartree/bohr, ±0.00018), a distorted molecule. Atoms in the order of the SMILES, hydrogens last

# O=[N+]([O-])c1ccc(CC=C=CB(O)O)cc1

Energy above the relaxed shape: 0.0129 hartree

atom x y z Fx Fy Fz
O1 0.068 7.616 4.353 -0.0207 -0.0261 -0.0889
N2 -0.489 6.902 1.978 0.0163 0.0245 0.0641
O3 -0.426 8.294 0.137 0.0016 -0.0049 0.0176
C4 -1.228 4.260 1.569 0.0028 0.0056 0.0077
C5 -1.797 3.469 -0.862 0.0002 0.0016 -0.0006
C6 -2.490 0.967 -1.224 0.0001 0.0000 -0.0005
C7 -2.611 -0.715 0.799 0.0000 -0.0006 0.0005
C8 -3.219 -3.450 0.355 -0.0001 -0.0001 0.0001
C9 -0.887 -4.998 -0.246 -0.0002 0.0000 0.0001
C10 1.417 -4.098 -0.162 0.0008 0.0002 0.0000
C11 3.678 -3.086 -0.239 -0.0003 -0.0001 -0.0001
B12 4.668 -1.861 -2.737 -0.0001 -0.0003 0.0002
O13 3.293 -1.881 -4.919 0.0002 0.0003 0.0000
O14 6.971 -0.733 -2.716 0.0002 0.0003 -0.0005
C15 -2.027 0.149 3.220 -0.0001 0.0002 -0.0006
C16 -1.332 2.644 3.627 -0.0001 -0.0007 0.0010
H17 -1.693 4.794 -2.406 -0.0001 -0.0003 -0.0003
H18 -2.938 0.313 -3.110 0.0000 0.0001 0.0000
H19 -4.553 -3.631 -1.209 -0.0001 0.0000 0.0000
H20 -4.142 -4.252 2.017 0.0000 0.0002 -0.0001
H21 -1.166 -6.975 -0.709 0.0000 0.0000 0.0000
H22 4.828 -3.080 1.457 -0.0001 0.0000 -0.0001
H23 1.710 -2.739 -4.711 -0.0002 -0.0002 0.0000
H24 7.393 -0.028 -4.333 -0.0001 -0.0002 0.0005
H25 -2.106 -1.147 4.798 0.0000 0.0000 0.0001
H26 -0.873 3.345 5.484 0.0001 0.0004 -0.0003